A distorted molecule, computed forces (kcal/mol/Å, ±0.2) and positions (Å). Atoms in the order of the SMILES, hydrogens last

# COS(=O)(=O)OCSC

Energy above the relaxed shape: 195.2 kcal/mol

17
forces, positions
C -220.2 23.8 130.9 2.591 -1.322 -0.829
O 204.6 74.2 -43.9 1.524 -0.718 -1.610
S -196.5 -296.9 -196.8 0.149 -0.743 -1.373
O 25.4 15.8 58.1 -0.527 -0.057 -2.464
O 5.3 121.0 13.8 -0.095 -2.328 -1.439
O -26.3 106.2 127.5 -0.170 -0.473 -0.025
C -407.8 -137.9 172.2 -0.231 1.233 0.023
S 64.4 47.6 68.4 -0.542 1.682 1.569
C 32.7 -116.2 168.1 -2.073 1.100 1.956
H 170.0 106.7 -36.9 3.295 -0.727 -0.893
H 30.2 -52.1 -67.5 2.181 -0.929 0.364
H 14.2 -92.6 -7.6 2.506 -2.278 -1.085
H 49.6 -16.0 -4.8 -1.268 1.410 -0.462
H 324.1 117.1 -215.1 0.429 1.442 -0.457
H -129.7 57.4 -93.0 -2.918 1.206 1.535
H 22.8 5.3 -63.3 -2.312 1.304 3.130
H 37.3 36.4 -10.3 -2.249 -0.067 2.076